Computed conformers (isolated molecules, atoms numbered as in the SMILES, hydrogens last, ±0.4 kJ/mol):

**C#CC/C=N/OC(=O)CC1CCC1**

conformer	shape	ΔE (kJ/mol)
1	C2-C3-C4-N5 -126°; C4-N5-O6-C7 179°; N5-O6-C7-O8 -1°; O6-C7-C9-C10 -177°; C7-C9-C10-C11 70°	0.00
2	C2-C3-C4-N5 -125°; C4-N5-O6-C7 -173°; N5-O6-C7-O8 2°; O6-C7-C9-C10 177°; C7-C9-C10-C11 -175°	0.14
3	C2-C3-C4-N5 -124°; C4-N5-O6-C7 -177°; N5-O6-C7-O8 -178°; O6-C7-C9-C10 177°; C7-C9-C10-C11 -70°	0.62
4	C2-C3-C4-N5 -123°; C4-N5-O6-C7 -175°; N5-O6-C7-O8 180°; O6-C7-C9-C10 -179°; C7-C9-C10-C11 175°	0.69
5	C2-C3-C4-N5 -126°; C4-N5-O6-C7 -179°; N5-O6-C7-O8 -2°; O6-C7-C9-C10 -96°; C7-C9-C10-C11 68°	1.44

**C#CC/C=N\OC(=O)CC1CCC1**

conformer	shape	ΔE (kJ/mol)
1	C2-C3-C4-N5 -179°; C4-N5-O6-C7 178°; N5-O6-C7-O8 179°; O6-C7-C9-C10 178°; C7-C9-C10-C11 -176°	0.00
2	C2-C3-C4-N5 -179°; C4-N5-O6-C7 180°; N5-O6-C7-O8 178°; O6-C7-C9-C10 -78°; C7-C9-C10-C11 -168°	2.35
3	C2-C3-C4-N5 178°; C4-N5-O6-C7 -176°; N5-O6-C7-O8 2°; O6-C7-C9-C10 178°; C7-C9-C10-C11 -174°	2.56
4	C2-C3-C4-N5 -178°; C4-N5-O6-C7 172°; N5-O6-C7-O8 -6°; O6-C7-C9-C10 161°; C7-C9-C10-C11 -175°	2.59

**O=C(O)/C=C/[C@H]1C[C@@H]1Oc1ccccc1**

conformer	shape	ΔE (kJ/mol)
1	O1-C2-O3-H16 0°; O1-C2-C4-C5 1°; C4-C5-C6-C7 146°; C7-C8-O9-C10 85°; C8-O9-C10-C11 177°	0.00
2	O1-C2-O3-H16 0°; O1-C2-C4-C5 180°; C4-C5-C6-C7 -21°; C7-C8-O9-C10 -152°; C8-O9-C10-C11 0°	1.12
3	O1-C2-O3-H16 0°; O1-C2-C4-C5 180°; C4-C5-C6-C7 144°; C7-C8-O9-C10 84°; C8-O9-C10-C11 178°	1.82
4	O1-C2-O3-H16 0°; O1-C2-C4-C5 179°; C4-C5-C6-C7 -5°; C7-C8-O9-C10 83°; C8-O9-C10-C11 180°	5.75

**CN(/C=C/OC(F)(F)F)CCC(=O)O**

conformer	shape	ΔE (kJ/mol)
1	C1-N2-C3-C4 -5°; C3-C4-O5-C6 117°; C4-O5-C6-F7 -62°; C1-N2-C10-C11 -65°; N2-C10-C11-C12 -70°	0.00
2	C1-N2-C3-C4 -6°; C3-C4-O5-C6 112°; C4-O5-C6-F7 177°; C1-N2-C10-C11 -68°; N2-C10-C11-C12 -179°	0.92
3	C1-N2-C3-C4 -6°; C3-C4-O5-C6 114°; C4-O5-C6-F7 177°; C1-N2-C10-C11 134°; N2-C10-C11-C12 -67°	2.79
4	C1-N2-C3-C4 154°; C3-C4-O5-C6 -110°; C4-O5-C6-F7 -176°; C1-N2-C10-C11 -74°; N2-C10-C11-C12 84°	3.92

**CN(/C=C\OC(F)(F)F)CCC(=O)O**

conformer	shape	ΔE (kJ/mol)
1	C1-N2-C3-C4 -160°; C3-C4-O5-C6 145°; C4-O5-C6-F7 179°; C1-N2-C10-C11 74°; N2-C10-C11-C12 178°	0.00
2	C1-N2-C3-C4 -3°; C3-C4-O5-C6 -123°; C4-O5-C6-F7 -58°; C1-N2-C10-C11 -68°; N2-C10-C11-C12 -72°	0.41
3	C1-N2-C3-C4 3°; C3-C4-O5-C6 123°; C4-O5-C6-F7 178°; C1-N2-C10-C11 71°; N2-C10-C11-C12 179°	2.11
4	C1-N2-C3-C4 -3°; C3-C4-O5-C6 -124°; C4-O5-C6-F7 -59°; C1-N2-C10-C11 -75°; N2-C10-C11-C12 79°	2.46
5	C1-N2-C3-C4 -13°; C3-C4-O5-C6 -112°; C4-O5-C6-F7 -177°; C1-N2-C10-C11 117°; N2-C10-C11-C12 -66°	4.74

**O=C(O)c1cccc(CC(F)F)c1**

conformer	shape	ΔE (kJ/mol)
1	O1-C2-O3-H14 0°; O1-C2-C4-C5 -179°; C7-C8-C9-C10 -83°; C8-C9-C10-F11 -176°	0.00
2	O1-C2-O3-H14 0°; O1-C2-C4-C5 1°; C7-C8-C9-C10 -82°; C8-C9-C10-F11 -176°	0.59
3	O1-C2-O3-H14 0°; O1-C2-C4-C5 1°; C7-C8-C9-C10 -95°; C8-C9-C10-F11 177°	1.38
4	O1-C2-O3-H14 0°; O1-C2-C4-C5 -178°; C7-C8-C9-C10 -92°; C8-C9-C10-F11 -66°	1.93
5	O1-C2-O3-H14 0°; O1-C2-C4-C5 -180°; C7-C8-C9-C10 0°; C8-C9-C10-F11 59°	10.61